## Enthalpies of isomers (computed, gas phase, 298.15 K)

### C17H27N3O (±0.04 eV)

isomer: ΔH relative to the lowest isomer listed (eV)
CN(c1cc(C(C)(C)C)ncn1)[C@@H]1OCC[C@@H]2CCC[C@H]21: 0.000
CC(C)(C)[C@@]1(C)CC[C@@H](O[C@@H]2Cc3ncccc3CN2)N1: 0.109
C[C@@H]1CC[C@@H]2[C@H](/N=C/c3cc(CCO)c[nH]3)CCN[C@@H]2C1: 0.411
CC[C@@]12CC[C@H](Nc3ccccc3)O[C@@H]1N(C)C[C@@H]2NC: 0.722
CN[C@@H]1CC[C@@H]2CC[C@H](NCc3cccc(OC)c3)[C@H]2N1: 0.928
NN[C@@]1(OCC2CCCCCC2)CCc2ncccc2C1: 1.008
C=C[C@@H](C)c1c[nH]c(O[C@@H]2CCCCC[C@@H]3CCN[C@H]32)n1: 1.045
CN(c1ccon1)[C@@H]1C[C@@H]2CCCC[C@@]23CCCC[C@@H]3N1: 1.274
C=Cc1c(N(C)C)ccnc1OCN1CC[C@@H](C(C)C)C1: 1.414
NN[C@@H](c1ccccc1)[C@@H]1CC[C@@H]1[C@H](O)[C@@H]1CCCCN1: 1.868

### C15H24NO3PS (±0.04 eV)

CO[C@@H]1CCCC[C@@H]1[P@](C)CS(=O)(=O)Nc1ccccc1: 0.000
CP(C)[C@@H]1CCC[C@H](S(=O)(=O)[C@@H]2Cc3c[nH]cc3CO2)C1: 0.312

### C11H12F3N (±0.011 eV)

CN(/C=C/C(F)(F)F)Cc1ccccc1: 0.000
CN(/C=C\C(F)(F)F)Cc1ccccc1: 0.216

### C7H14N2O3 (±0.02 eV)

CC(C)[C@@H](N)C(=O)NCC(=O)O: 0.000
CCCOC(=O)[C@@H](N)NC(C)=O: 0.364
CC(=O)NCN(C=O)CCCO: 0.615
CC(=O)NN(C(=O)O)C(C)(C)C: 0.695
CN(C)CC(=N)OCCC(=O)O: 1.290
CC(=O)O[C@@H]1CN(CN)CCO1: 1.475
CO[C@@H]1CN(NC(C)=O)CCO1: 2.499
NC[C@@H]1CCC[C@H](O[N+](=O)[O-])C1: 4.709

### C10H12N2O3 (±0.03 eV)

CC(=O)Nc1cc(CO)ccc1C(N)=O: 0.000
CC(=O)OCC(=N)OCc1ccncc1: 1.432
O=C(Oc1ccnnc1)[C@@H]1CCCCO1: 2.654
COc1ccc(CC(=O)O/N=C\N)cc1: 2.716

### C10H10N4O4S (±0.013 eV)

N#Cc1c(NO)cc(S(N)(=O)=O)c2c1[C@@H](/C=N/O)C2: 0.000
N#Cc1c(NO)cc(S(N)(=O)=O)c2c1[C@@H](/C=N\O)C2: 0.012